**Calculated conformers (gas phase, atoms numbered as in the SMILES, hydrogens last, machine-learned potential, ±0.1 kcal/mol)**

CC(=O)N[C@@H]1CCCC[C@H]2CCO[C@@H]21:

conformer	shape	ΔE (kcal/mol)
1	C1-C2-N4-C5 -168°; C2-N4-C5-C6 -69°; hydrogen bond N4-H···O13 2.10 Å	0.00
2	C1-C2-N4-C5 -167°; C2-N4-C5-C6 -69°	0.31
3	C1-C2-N4-C5 25°; C2-N4-C5-C6 -156°	0.85
4	C1-C2-N4-C5 174°; C2-N4-C5-C6 60°	1.27
5	C1-C2-N4-C5 -169°; C2-N4-C5-C6 -73°	1.31

CC(=O)N[C@@H]1CCCC[C@H]2CCO[C@H]21:

conformer	shape	ΔE (kcal/mol)
1	C1-C2-N4-C5 -173°; C2-N4-C5-C6 -74°	0.00
2	C1-C2-N4-C5 -171°; C2-N4-C5-C6 -74°	0.99
3	C1-C2-N4-C5 170°; C2-N4-C5-C6 59°	1.63
4	C1-C2-N4-C5 170°; C2-N4-C5-C6 60°	2.68
5	C1-C2-N4-C5 -172°; C2-N4-C5-C6 -72°	3.43

CC(C)CCCN(C)C:

conformer	shape	ΔE (kcal/mol)
1	C1-C2-C4-C5 -58°; C2-C4-C5-C6 -56°; C4-C5-C6-N7 -52°; C5-C6-N7-C8 -66°	0.00
2	C1-C2-C4-C5 -63°; C2-C4-C5-C6 -172°; C4-C5-C6-N7 -57°; C5-C6-N7-C8 -66°	0.21
3	C1-C2-C4-C5 -63°; C2-C4-C5-C6 -175°; C4-C5-C6-N7 -174°; C5-C6-N7-C8 -68°	0.41
4	C1-C2-C4-C5 -66°; C2-C4-C5-C6 177°; C4-C5-C6-N7 -58°; C5-C6-N7-C8 172°	0.98
5	C1-C2-C4-C5 -63°; C2-C4-C5-C6 -180°; C4-C5-C6-N7 174°; C5-C6-N7-C8 68°	1.19